**Bonds broken and formed, computed (isolated molecules, 298.15 K, bond dissociation enthalpies in kcal/mol, from a machine-learned potential, ±0.6 kcal/mol)**

c1coc(-c2ccncn2)c1 + chlorine, ClCl -> hydrogen chloride, Cl + Clc1ccoc1-c1ccncn1
Broken: H-C in c1coc(-c2ccncn2)c1 121.2, Cl-Cl in chlorine, ClCl 57.8
Formed: H-Cl in hydrogen chloride, Cl 103.0, C-Cl in Clc1ccoc1-c1ccncn1 99.9
ΔH = 179.0 - 202.9 = -23.9 kcal/mol